Electron affinities of radicals, calculated (isolated molecules, 298.15 K, machine-learned potential, ±0.6 kcal/mol)

radical: anion | electron affinity (kcal/mol)
[CH2]C(=O)Nc1nccc([N+](=O)[O-])n1: [CH2-]C(=O)Nc1nccc([N+](=O)[O-])n1 | 54.2
CC(=O)[N]c1nccc([N+](=O)[O-])n1: CC(=O)[N-]c1nccc([N+](=O)[O-])n1 | 84.1
[CH2]C(=O)Oc1ccnc(C)n1: [CH2-]C(=O)Oc1ccnc(C)n1 | 59.1